Proton affinities, computed (gas phase, 298.15 K, ±0.02 eV):

**N#CCC(C=O)Cc1ccc(C(F)(F)F)cc1**

ion formed: atom, proton affinity (eV)
[NH+]#CCC(C=O)Cc1ccc(C(F)(F)F)cc1: N, 8.402
N#CCC(C=[OH+])Cc1ccc(C(F)(F)F)cc1: O, 7.974

**NCc1ccc2ccc(C(F)(F)F)nc2c1**

NCc1ccc2ccc(C(F)(F)F)[nH+]c2c1: N, 9.680
[NH3+]Cc1ccc2ccc(C(F)(F)F)nc2c1: N, 9.376

**C=Cc1cc(CC)cc(S)n1**

C=Cc1cc(CC)cc(S)[nH+]1: N, 9.821
C=Cc1cc(CC)cc([SH2+])n1: S, 8.295

**CC(=O)NCC(=O)C=CCCl**

CC(=[OH+])NCC(=O)C=CCCl: O, 9.411

**COC(C)(O)CC#N**

COC(C)(O)CC#[NH+]: N, 8.441
C[OH+]C(C)(O)CC#N: O, 8.200

**O=C(NCF)c1cccc(Cc2ccccc2)c1**

[OH+]=C(NCF)c1cccc(Cc2ccccc2)c1: O, 9.243

**C#CC(NC(=O)c1ccccc1)C1CC1**

C#CC(NC(=[OH+])c1ccccc1)C1CC1: O, 9.518

**C=CCOC1(C#N)CCCc2cnc(OCC(=O)OC)nc21**

C=CCOC1(C#N)CCCc2cnc(OCC(=O)OC)[nH+]c21: N, 9.740
C=CCOC1(C#N)CCCc2c[nH+]c(OCC(=O)OC)nc21: N, 9.642
C=CC[OH+]C1(C#N)CCCc2cnc(OCC(=O)OC)nc21: O, 8.856
C=CCOC1(C#[NH+])CCCc2cnc(OCC(=O)OC)nc21: N, 8.558
C=CCOC1(C#N)CCCc2cnc([OH+]CC(=O)OC)nc21: O, 8.304

**O=C(OCO)OCC(F)F**

OCOC(=[OH+])OCC(F)F: O, 8.375
O=C(OCO)[OH+]CC(F)F: O, 7.484

**CNC(=O)C(N)C1CCC1**

CNC(=O)C([NH3+])C1CCC1: N, 9.803
CNC(=[OH+])C(N)C1CCC1: O, 9.752

**C=Cc1cnc(C=C)nc1**

C=Cc1cnc(C=C)[nH+]c1: N, 9.561